**Conformers of C=C[C@H]1C[C@H](C#N)CCC1=O (calculated, isolated molecules, atoms numbered as in the SMILES, hydrogens last, machine-learned potential, ±0.4 kJ/mol)**

conformer,shape,energy above the lowest (kJ/mol)
1,C1-C2-C3-C4 109°,0.00
2,C1-C2-C3-C4 5°,1.83
3,C1-C2-C3-C4 -143°,5.87
4,C1-C2-C3-C4 5°,5.98
5,C1-C2-C3-C4 124°,7.50